**Calculated enthalpies of homolysis of CN=C(COC)OC(F)(F)F (isolated molecules, 298.15 K, ±0.5 kcal/mol)**

| bond | radicals formed | enthalpy of homolysis (kcal/mol) |
| --- | --- | --- |
| C-N | methyl radical, [CH3] + COCC(=[N])OC(F)(F)F | 79.9 |
| C-C | CN=[C]OC(F)(F)F + [CH2]OC | 87.1 |
| C-O | [CH2]C(=NC)OC(F)(F)F + methoxy radical, C[O] | 74.5 |
| C-O | CN=C(C[O])OC(F)(F)F + methyl radical, [CH3] | 85.0 |
| C-O | CN=[C]COC + [O]C(F)(F)F | 99.4 |
| C-O | CN=C([O])COC + F[C](F)F | 84.4 |
| C-F | CN=C(COC)O[C](F)F + fluorine atom, [F] | 126.7 |
| C-H | [CH2]N=C(COC)OC(F)(F)F + hydrogen atom, [H] | 89.6 |
| C-H | CN=C([CH]OC)OC(F)(F)F + hydrogen atom, [H] | 85.6 |
| C-H | [CH2]OCC(=NC)OC(F)(F)F + hydrogen atom, [H] | 97.4 |